## Bond dissociation enthalpies (computed, gas phase, 298.15 K, machine-learned potential, ±2 kJ/mol)

### CN(C)c1cncc(N(C)C)c1

bond: radicals formed, bond dissociation enthalpy (kJ/mol)
C-H: CN(C)c1[c]c(N(C)C)cnc1 + [H], 459.3
C-H: CN(C)c1[c]ncc(N(C)C)c1 + [H], 440.2
C-N: C[N]C + CN(C)c1c[c]cnc1, 393.3
C-H: [CH2]N(C)c1cncc(N(C)C)c1 + [H], 376.0
C-N: [CH3] + C[N]c1cncc(N(C)C)c1, 290.4

### CSc1oc(Cc2ccccc2)cc1[N+](=O)[O-]

C-H: CSc1oc(Cc2ccccc2)[c]c1[N+](=O)[O-] + [H], 512.0
C-H: CSc1oc(Cc2cc[c]cc2)cc1[N+](=O)[O-] + [H], 473.1
C-H: CSc1oc(Cc2[c]cccc2)cc1[N+](=O)[O-] + [H], 472.4
C-H: CSc1oc(Cc2c[c]ccc2)cc1[N+](=O)[O-] + [H], 472.2
C-C: CSc1o[c]cc1[N+](=O)[O-] + [CH2]c1ccccc1, 427.7
C-S: C[S] + O=[N+]([O-])c1[c]oc(Cc2ccccc2)c1, 404.4
C-H: [CH2]Sc1oc(Cc2ccccc2)cc1[N+](=O)[O-] + [H], 398.4
C-C: [CH2]c1cc([N+](=O)[O-])c(SC)o1 + [c]1ccccc1, 366.3
C-N: CSc1[c]cc(Cc2ccccc2)o1 + O=[N+][O-], 329.3
C-H: CSc1oc([CH]c2ccccc2)cc1[N+](=O)[O-] + [H], 329.1
C-S: [CH3] + O=[N+]([O-])c1cc(Cc2ccccc2)oc1[S], 270.4